Isomers, computed (gas phase, 298.15 K)

**C7H13F3NOPS (±0.03 eV)**

| isomer | enthalpy above the lowest of these (eV) |
| --- | --- |
| CP(C)[C@H](OC(F)(F)F)N1CCSC1 | 0.000 |
| C[P@](CN)[C@H]1SCOC[C@@H]1C(F)(F)F | 0.237 |

**C10H13ClO4S (±0.03 eV)**

| isomer | enthalpy above the lowest of these (eV) |
| --- | --- |
| CS(=O)(=O)[C@H](O)[C@@H](O)Cc1ccc(Cl)cc1 | 0.000 |
| CO[C@](O)(Cc1ccc(Cl)cc1)S(C)(=O)=O | 0.322 |

**C13H13N3O3S2 (±0.013 eV)**

| isomer | enthalpy above the lowest of these (eV) |
| --- | --- |
| C#Cc1c(CN)c(/N=C/[C@H]2S[C@@H]2S)cc(C(=O)O)c1NO | 0.000 |
| C#Cc1c(CN)c(/N=C/[C@H]2S[C@H]2S)cc(C(=O)O)c1NO | 0.046 |
| C#Cc1c(CN)c(/N=C\[C@H]2S[C@@H]2S)cc(C(=O)O)c1NO | 0.096 |
| C#Cc1c(CN)c(/N=C\[C@H]2S[C@H]2S)cc(C(=O)O)c1NO | 0.124 |